## Isomers of C7H8N2O (computed, gas phase, 298.15 K, machine-learned potential, ±0.8 kJ/mol)

| isomer | ΔH relative to the lowest isomer listed (kJ/mol) |
| --- | --- |
| O[N@]1C[C@H]1c1ccncc1 | 0.0 |
| O[N@]1C[C@@H]1c1ccncc1 | 11.4 |